Conformers, computed (isolated molecules, atoms numbered as in the SMILES, hydrogens last, ±0.4 kJ/mol)

CO[C@@H]1[C@@H](CCN(C)c2ccoc2F)CCC[C@H]1NC(C)=O

{"conformer": "1", "shape": "C1-O2-C3-C4 70°; C3-C4-C5-C6 -79°; C4-C5-C6-N7 -53°; C5-C6-N7-C8 -65°; C6-N7-C9-C10 17°; O2 on C3 equatorial; C5 on C4 equatorial; N19 on C18 equatorial", "delta_e_kj_per_mol": 0.00}
{"conformer": "2", "shape": "C1-O2-C3-C4 -129°; C3-C4-C5-C6 -173°; C4-C5-C6-N7 50°; C5-C6-N7-C8 63°; C6-N7-C9-C10 62°; O2 on C3 equatorial; C5 on C4 equatorial; N19 on C18 equatorial", "delta_e_kj_per_mol": 6.42}
{"conformer": "3", "shape": "C1-O2-C3-C4 -129°; C3-C4-C5-C6 -161°; C4-C5-C6-N7 -179°; C5-C6-N7-C8 -162°; C6-N7-C9-C10 -163°; O2 on C3 equatorial; C5 on C4 equatorial; N19 on C18 equatorial", "delta_e_kj_per_mol": 9.24}
{"conformer": "4", "shape": "C1-O2-C3-C4 -126°; C3-C4-C5-C6 -172°; C4-C5-C6-N7 165°; C5-C6-N7-C8 67°; C6-N7-C9-C10 165°; O2 on C3 equatorial; C5 on C4 equatorial; N19 on C18 equatorial", "delta_e_kj_per_mol": 9.97}
{"conformer": "5", "shape": "C1-O2-C3-C4 -150°; C3-C4-C5-C6 72°; C4-C5-C6-N7 -159°; C5-C6-N7-C8 -62°; C6-N7-C9-C10 -123°; O2 on C3 equatorial; C5 on C4 equatorial; N19 on C18 equatorial", "delta_e_kj_per_mol": 10.25}

CO[C@@H]1[C@H](CCN(C)c2ccoc2F)CCC[C@H]1NC(C)=O

{"conformer": "1", "shape": "C1-O2-C3-C4 -63°; C3-C4-C5-C6 154°; C4-C5-C6-N7 176°; C5-C6-N7-C8 64°; C6-N7-C9-C10 170°; O2 on C3 equatorial; C5 on C4 axial; N19 on C18 equatorial", "delta_e_kj_per_mol": 0.00}
{"conformer": "2", "shape": "C1-O2-C3-C4 -150°; C3-C4-C5-C6 162°; C4-C5-C6-N7 177°; C5-C6-N7-C8 67°; C6-N7-C9-C10 161°; O2 on C3 axial; C5 on C4 equatorial; N19 on C18 axial", "delta_e_kj_per_mol": 0.26}
{"conformer": "3", "shape": "C1-O2-C3-C4 -63°; C3-C4-C5-C6 155°; C4-C5-C6-N7 178°; C5-C6-N7-C8 164°; C6-N7-C9-C10 160°; O2 on C3 equatorial; C5 on C4 axial; N19 on C18 equatorial", "delta_e_kj_per_mol": 0.28}
{"conformer": "4", "shape": "C1-O2-C3-C4 -76°; C3-C4-C5-C6 177°; C4-C5-C6-N7 -53°; C5-C6-N7-C8 -67°; C6-N7-C9-C10 -64°; O2 on C3 equatorial; C5 on C4 axial; N19 on C18 equatorial", "delta_e_kj_per_mol": 3.64}
{"conformer": "5", "shape": "C1-O2-C3-C4 -150°; C3-C4-C5-C6 -62°; C4-C5-C6-N7 -63°; C5-C6-N7-C8 161°; C6-N7-C9-C10 162°; O2 on C3 axial; C5 on C4 equatorial; N19 on C18 axial", "delta_e_kj_per_mol": 6.54}